Acidities of C#CCCOCOCN, calculated (gas phase, 298.15 K, ±2 kJ/mol)

| ion formed | atom | deprotonation enthalpy (kJ/mol) |
| --- | --- | --- |
| [C-]#CCCOCOCN | C | 1565 |